**Conformers, calculated (isolated molecules, atoms numbered as in the SMILES, hydrogens last, ±0.004 eV)**

**C#CCCC(=O)/C=C\O**

conformer	shape	relative energy (eV)
1	C2-C3-C4-C5 -180°; C3-C4-C5-O6 0°; C4-C5-C7-C8 -180°; C7-C8-O9-H17 0°; hydrogen bond O9-H···O6 1.70 Å	0.000
2	C2-C3-C4-C5 71°; C3-C4-C5-O6 26°; C4-C5-C7-C8 -178°; C7-C8-O9-H17 0°; hydrogen bond O9-H···O6 1.68 Å	0.030
3	C2-C3-C4-C5 -59°; C3-C4-C5-O6 121°; C4-C5-C7-C8 178°; C7-C8-O9-H17 0°; hydrogen bond O9-H···O6 1.68 Å	0.077

17
C#CCCC(=O)/C=C\O conformer 1, 0.000 eV
C -3.37 -1.48 1.84
C -2.66 -0.77 1.16
C -1.77 0.06 0.36
C -0.34 -0.47 0.40
C 0.62 0.37 -0.41
O 0.21 1.36 -1.03
C 2.01 -0.03 -0.44
C 2.91 0.69 -1.15
O 2.62 1.77 -1.86
H -4.00 -2.09 2.44
H -1.80 1.08 0.71
H -2.12 0.08 -0.68
H 0.03 -0.50 1.43
H -0.29 -1.50 0.04
H 2.34 -0.89 0.11
H 3.96 0.42 -1.18
H 1.65 1.91 -1.75

17
C#CCCC(=O)/C=C\O conformer 2, 0.030 eV
C -1.27 1.88 -2.29
C -1.10 1.88 -1.10
C -0.92 1.83 0.35
C -0.87 0.40 0.87
C 0.40 -0.32 0.47
O 1.43 0.33 0.24
C 0.38 -1.76 0.41
C 1.51 -2.44 0.09
O 2.68 -1.88 -0.17
H -1.40 1.90 -3.34
H -1.74 2.36 0.83
H 0.00 2.34 0.62
H -1.73 -0.17 0.52
H -0.90 0.39 1.96
H -0.52 -2.31 0.61
H 1.54 -3.52 0.04
H 2.53 -0.91 -0.10

17
C#CCCC(=O)/C=C\O conformer 3, 0.077 eV
C -0.66 -2.93 -0.07
C 0.15 -2.14 -0.49
C 1.13 -1.16 -0.95
C 1.49 -0.14 0.14
C 0.28 0.62 0.63
O -0.04 0.57 1.83
C -0.48 1.40 -0.32
C -1.59 2.08 0.08
O -2.05 2.09 1.32
H -1.37 -3.62 0.30
H 0.74 -0.65 -1.83
H 2.04 -1.67 -1.27
H 1.93 -0.65 1.00
H 2.21 0.57 -0.26
H -0.18 1.46 -1.35
H -2.18 2.66 -0.61
H -1.42 1.52 1.84

**C=C(C)/C(O)=C/C(=O)CC(=O)O**

conformer	shape	relative energy (eV)
1	C1-C2-C4-O5 0°; C2-C4-O5-H18 180°; C4-C6-C7-O8 0°; C6-C7-C9-C10 180°; C7-C9-C10-O11 -179°; hydrogen bond O5-H···O8 1.68 Å; hydrogen bond O12-H···O8 1.71 Å	0.000
2	C1-C2-C4-O5 1°; C2-C4-O5-H18 -180°; C4-C6-C7-O8 1°; C6-C7-C9-C10 49°; C7-C9-C10-O11 -87°; hydrogen bond O5-H···O8 1.66 Å	0.005
3	C1-C2-C4-O5 1°; C2-C4-O5-H18 -180°; C4-C6-C7-O8 0°; C6-C7-C9-C10 -177°; C7-C9-C10-O11 -97°; hydrogen bond O5-H···O8 1.66 Å	0.031
4	C1-C2-C4-O5 2°; C2-C4-O5-H18 179°; C4-C6-C7-O8 0°; C6-C7-C9-C10 -61°; C7-C9-C10-O11 8°; hydrogen bond O5-H···O8 1.66 Å	0.034
5	C1-C2-C4-O5 1°; C2-C4-O5-H18 -179°; C4-C6-C7-O8 1°; C6-C7-C9-C10 100°; C7-C9-C10-O11 132°; hydrogen bond O5-H···O8 1.65 Å	0.056